Distorted molecules, calculated positions (Å), displacements from the relaxed shape (Å), forces (kJ/mol/Å, ±0.9) and work on the way back, half of force times distance (kJ/mol). Atoms in the order of the SMILES, hydrogens last

C=C[C@@H](Cl)CCc1ccc(F)cc1

Positions:
C1 3.272 0.942 -1.331
C2 2.251 0.524 -2.062
C3 0.846 0.460 -1.514
Cl4 -0.161 1.592 -2.588
C5 0.266 -0.938 -1.574
C6 -1.114 -1.024 -0.978
C7 -1.221 -0.500 0.465
C8 -1.814 0.733 0.749
C9 -1.834 1.228 2.038
C10 -1.297 0.405 3.049
F11 -1.288 0.907 4.269
C12 -0.733 -0.806 2.830
C13 -0.729 -1.246 1.497
H14 4.273 0.931 -1.732
H15 3.150 1.338 -0.323
H16 2.396 0.171 -3.060
H17 0.806 0.943 -0.533
H18 0.929 -1.550 -0.979
H19 0.302 -1.291 -2.531
H20 -1.870 -0.441 -1.613
H21 -1.506 -2.063 -1.052
H22 -2.131 1.313 -0.096
H23 -2.260 2.193 2.233
H24 -0.331 -1.412 3.629
H25 -0.306 -2.262 1.289

Displacements:
C1 -0.007 -0.009 0.007
C2 0.000 0.013 0.000
C3 -0.008 -0.014 0.031
Cl4 0.006 0.036 -0.012
C5 -0.004 -0.008 -0.023
C6 0.032 -0.001 0.003
C7 0.008 0.020 0.028
C8 -0.042 0.002 0.024
C9 -0.026 0.010 0.010
C10 -0.008 -0.029 0.010
F11 0.031 0.014 -0.033
C12 0.007 0.008 0.033
C13 -0.014 0.035 0.009
H14 -0.013 -0.010 -0.001
H15 0.013 0.006 0.013
H16 -0.004 0.030 0.009
H17 0.001 0.037 0.014
H18 -0.016 0.002 -0.021
H19 0.017 0.022 0.042
H20 -0.042 0.014 -0.001
H21 -0.042 0.003 -0.033
H22 0.036 -0.022 -0.015
H23 -0.032 0.007 -0.028
H24 0.021 -0.015 0.012
H25 -0.013 -0.005 0.004

Forces:
C1 33.5 29.4 32.0
C2 -79.8 -5.9 78.2
C3 47.5 80.6 -94.4
Cl4 16.9 -37.1 34.9
C5 2.9 129.7 265.6
C6 -232.7 41.2 -29.9
C7 -25.3 -29.1 -127.5
C8 59.2 -7.2 -25.6
C9 16.9 -94.1 -1.6
C10 -47.0 152.2 -65.5
F11 -7.5 33.5 121.2
C12 2.5 -78.2 -91.7
C13 97.5 -186.8 72.4
H14 10.7 3.4 -1.1
H15 -4.8 -18.3 -23.1
H16 2.4 -19.3 -48.4
H17 -9.2 -36.0 -11.4
H18 33.9 -27.7 23.9
H19 -2.6 -83.8 -251.8
H20 113.5 -54.5 72.9
H21 44.1 46.9 27.7
H22 -35.1 33.9 -6.8
H23 0.0 14.6 34.9
H24 -3.5 12.1 1.6
H25 -34.0 100.6 13.2

Work:
C1 0.1
C2 0.0
C3 2.2
Cl4 0.8
C5 3.6
C6 3.8
C7 2.2
C8 1.6
C9 0.7
C10 2.3
F11 1.9
C12 1.8
C13 3.6
H14 0.1
H15 0.2
H16 0.5
H17 0.8
H18 0.5
H19 6.2
H20 2.8
H21 1.3
H22 1.0
H23 0.4
H24 0.1
H25 0.0

Sum of the work: 38.7 kJ/mol. Energy above the relaxed shape: 38.2 kJ/mol

c1ccc(OCCc2ccco2)cc1

Positions:
C1 2.972 3.195 1.466
C2 1.705 3.742 1.668
C3 0.570 3.037 1.304
C4 0.690 1.769 0.732
O5 -0.481 1.153 0.411
C6 -0.400 -0.157 -0.120
C7 -1.824 -0.636 -0.337
C8 -1.860 -2.006 -0.905
C9 -2.233 -3.213 -0.412
C10 -2.003 -4.169 -1.455
C11 -1.504 -3.467 -2.499
O12 -1.407 -2.146 -2.185
C13 1.949 1.214 0.525
C14 2.791 2.068 0.944
H15 3.857 3.746 1.751
H16 1.602 4.722 2.112
H17 -0.420 3.445 1.454
H18 0.119 -0.818 0.581
H19 0.148 -0.152 -1.065
H20 -2.335 0.063 -1.001
H21 -2.351 -0.636 0.616
H22 -2.627 -3.398 0.571
H23 -2.184 -5.228 -1.430
H24 -1.187 -3.737 -3.489
H25 2.062 0.237 0.082
H26 4.058 1.501 0.732

Displacements:
C1 0.000 0.000 0.000
C2 0.000 0.000 0.000
C3 0.000 0.000 0.000
C4 0.000 0.000 0.000
O5 0.000 0.000 0.000
C6 0.000 0.000 0.000
C7 0.000 0.000 0.000
C8 0.000 0.000 0.000
C9 0.000 0.000 0.000
C10 0.000 0.000 0.000
C11 0.000 0.000 0.000
O12 0.000 0.000 0.000
C13 0.000 0.000 0.000
C14 -0.292 0.131 0.048
H15 0.000 0.000 0.000
H16 0.000 0.000 0.000
H17 0.000 0.000 0.000
H18 0.000 0.000 0.000
H19 0.000 0.000 0.000
H20 0.000 0.000 0.000
H21 0.000 0.000 0.000
H22 0.000 0.000 0.000
H23 0.000 0.000 0.000
H24 0.000 0.000 0.000
H25 0.000 0.000 0.000
H26 0.000 0.000 0.000

Forces:
C1 -180.5 644.1 287.3
C2 -61.7 138.3 60.2
C3 -12.4 15.7 7.1
C4 -150.3 -63.8 -34.3
O5 -12.8 15.0 7.2
C6 2.9 2.7 1.8
C7 -0.9 0.0 -0.4
C8 0.9 2.9 -1.4
C9 0.6 -3.6 -2.0
C10 1.3 4.4 -1.9
C11 -0.7 0.8 2.2
O12 -0.5 -1.4 0.5
C13 -612.3 -231.1 -127.8
C14 1285.2 -635.8 -242.9
H15 9.5 -49.2 -22.4
H16 -18.8 10.1 3.8
H17 3.9 -1.8 -0.9
H18 -0.2 -0.8 -0.1
H19 0.3 0.0 -1.4
H20 1.1 -1.1 1.1
H21 -0.1 -0.1 -0.5
H22 -0.8 0.0 1.5
H23 -0.9 -2.1 0.6
H24 0.3 -0.7 0.0
H25 50.6 22.4 12.2
H26 -303.5 135.3 50.3

Work:
C1 0.0
C2 0.0
C3 0.0
C4 0.0
O5 0.0
C6 0.0
C7 0.0
C8 0.0
C9 0.0
C10 0.0
C11 0.0
O12 0.0
C13 0.0
C14 235.1
H15 0.0
H16 0.0
H17 0.0
H18 0.0
H19 0.0
H20 0.0
H21 0.0
H22 0.0
H23 0.0
H24 0.0
H25 0.0
H26 0.0

Sum of the work: 235.1 kJ/mol. Energy above the relaxed shape: 275.2 kJ/mol